## Geometry (calculated, gas phase, Å, at the energy minimum)

37
C16H18N2Si
Si 2.4337 -0.8055 1.1798
C -2.9336 -0.8923 -3.4408
H 1.3336 -2.5585 -0.1866
C -2.1795 0.5659 -1.1703
C -1.6090 -0.8413 -3.0688
H 2.5250 -3.2670 0.9014
C 4.1695 -0.5481 1.8187
H -0.8571 -1.3617 -3.6474
H 2.6839 0.4613 -0.9023
H 1.4589 -1.6419 3.2845
H 1.2310 0.1091 3.1436
C -1.7367 1.3063 -0.0088
C -0.3670 1.3292 0.3384
N 0.1050 2.0105 1.4077
C 2.3277 -2.4204 0.2421
C -3.5279 0.5019 -1.5669
C -2.5809 2.0300 0.8336
N -0.7081 2.6837 2.1856
C 1.2183 -0.8317 2.5936
C -2.0238 2.6909 1.9059
H 3.0536 -2.4559 -0.5724
H -3.6465 2.0830 0.6653
C -1.2070 -0.1153 -1.9303
H 4.4660 -1.3571 2.4881
C -3.9012 -0.2149 -2.6833
C 2.0445 0.5987 -0.0268
H 4.8913 -0.5096 1.0015
C 0.6130 0.6132 -0.4511
H 4.2416 0.3881 2.3739
H -4.2855 1.0191 -0.9957
C 0.1724 -0.0686 -1.5427
H 2.3095 1.5422 0.4491
H 0.2000 -0.9920 2.2351
H -4.9408 -0.2547 -2.9750
H -3.2298 -1.4536 -4.3155
H -2.6290 3.2645 2.5929
H 0.8850 -0.6077 -2.1563
SMILES: C[Si](C)(C)Cc1cc2ccccc2c2ccnnc12

32
C13H17NSi
Si 1.6148 1.6492 1.2253
H 1.3274 2.2117 -1.1558
C -1.4697 -3.1048 -2.1308
C 0.6444 1.8534 -0.3835
H -3.7757 -0.7719 -0.0464
C 2.3318 3.3135 1.6822
H 0.9913 -2.0392 -2.5446
H -1.8853 0.9184 0.0695
C -1.2758 0.2366 -0.5101
C 0.0159 0.5777 -0.8401
H -0.3736 1.7850 2.7077
C 0.3311 -1.4032 -1.9633
H 1.5471 4.0566 1.8314
C -0.9817 -1.8545 -1.6839
H 0.9589 0.9560 3.5108
H 3.5353 0.2618 1.9249
H 2.5812 -0.5635 0.6847
H -0.1183 2.6191 -0.2225
H -0.8194 -3.7480 -2.7093
H 3.6825 0.7279 0.2271
C -3.1342 -1.4209 -0.6275
C 0.4391 1.0718 2.5583
C 2.9805 0.4020 0.9954
H 2.9107 3.2508 2.6047
H -0.0038 0.1087 2.2999
C -3.5865 -2.6369 -1.0706
H 2.9951 3.6812 0.8980
N 0.8226 -0.2532 -1.5682
H -4.5942 -2.9527 -0.8391
H -3.1274 -4.4431 -2.1686
C -2.7501 -3.4894 -1.8292
C -1.8142 -1.0001 -0.9265
SMILES: C[Si](C)(C)Cc1cc2ccccc2cn1